Bond lengths and angles, computed (gas phase, atoms numbered as in the SMILES, hydrogens last)

**O=C(O)[C@@H]1CCCC[C@@H](S(=O)(=O)c2ncc(O)cc2C(F)(F)F)N1**

bond: length (Å)
O1=C2: 1.203
C2-O3: 1.344
C2-C4: 1.513
C4-C5: 1.539
C5-C6: 1.524
C6-C7: 1.527
C7-C8: 1.529
C8-C9: 1.527
C9-S10: 1.815
S10=O11: 1.431
S10=O12: 1.434
S10-C13: 1.801
C13:N14: 1.331
N14:C15: 1.325
C15:C16: 1.392
C16-O17: 1.353
C16:C18: 1.385
C18:C19: 1.391
C19-C20: 1.515
C20-F21: 1.327
C20-F22: 1.332
C20-F23: 1.345
C9-N24: 1.430
N24-C4: 1.443
C19:C13: 1.397
O3-H25: 0.966
C4-H26: 1.090
C5-H27: 1.094
C5-H28: 1.092
C6-H29: 1.091
C6-H30: 1.094
C7-H31: 1.091
C7-H32: 1.094
C8-H33: 1.090
C8-H34: 1.092
C9-H35: 1.088
C15-H36: 1.081
O17-H37: 0.960
C18-H38: 1.080
N24-H39: 1.006

angle: value (degrees)
O1-C2-O3: 123.2
O1-C2-C4: 125.0
O3-C2-C4: 111.7
C2-C4-C5: 107.9
C2-C4-N24: 107.5
C5-C4-N24: 114.3
C4-C5-C6: 114.3
C5-C6-C7: 115.9
C6-C7-C8: 113.4
C7-C8-C9: 112.5
C8-C9-S10: 107.1
C8-C9-N24: 118.1
S10-C9-N24: 106.4
C9-S10-O11: 110.3

**NCOC(=O)CP(=O)(O)O**

bond: length (Å)
N1-C2: 1.408
C2-O3: 1.474
O3-C4: 1.322
C4=O5: 1.216
C4-C6: 1.506
C6-P7: 1.809
P7=O8: 1.458
P7-O9: 1.571
P7-O10: 1.584
N1-H11: 1.008
N1-H12: 1.008
C2-H13: 1.085
C2-H14: 1.085
C6-H15: 1.086
C6-H16: 1.091
O9-H17: 0.975
O10-H18: 0.961

angle: value (degrees)
N1-C2-O3: 110.6
C2-O3-C4: 115.1
O3-C4-O5: 123.6
O3-C4-C6: 113.0
O5-C4-C6: 123.4
C4-C6-P7: 109.8
C6-P7-O8: 113.2
C6-P7-O9: 103.2
C6-P7-O10: 104.4
O8-P7-O9: 118.7
O8-P7-O10: 114.2
O9-P7-O10: 101.3

**COC(=O)C[C@@H](C(=O)O)C1CC1**

bond: length (Å)
C1-O2: 1.432
O2-C3: 1.340
C3=O4: 1.206
C3-C5: 1.506
C5-C6: 1.523
C6-C7: 1.508
C7=O8: 1.204
C7-O9: 1.348
C6-C10: 1.515
C10-C11: 1.500
C11-C12: 1.503
C12-C10: 1.504
C1-H13: 1.083
C1-H14: 1.087
C1-H15: 1.087
C5-H16: 1.092
C5-H17: 1.087
C6-H18: 1.091
O9-H19: 0.966
C10-H20: 1.083
C11-H21: 1.079
C11-H22: 1.080
C12-H23: 1.079
C12-H24: 1.079

angle: value (degrees)
C1-O2-C3: 114.5
O2-C3-O4: 123.3
O2-C3-C5: 111.4
O4-C3-C5: 125.2
C3-C5-C6: 111.7
C5-C6-C7: 110.0
C5-C6-C10: 111.5
C7-C6-C10: 108.4
C6-C7-O8: 125.5
C6-C7-O9: 112.0
O8-C7-O9: 122.5
C6-C10-C11: 120.1
C6-C10-C12: 119.7
C11-C10-C12: 60.0

**CC(=O)Nc1ccnc(NS(=O)(=O)c2nnno2)c1B(O)O**

bond: length (Å)
C1-C2: 1.508
C2=O3: 1.212
C2-N4: 1.382
N4-C5: 1.386
C5:C6: 1.400
C6:C7: 1.380
C7:N8: 1.337
N8:C9: 1.321
C9-N10: 1.437
N10-S11: 1.635
S11=O12: 1.412
S11=O13: 1.418
S11-C14: 1.781
C14:N15: 1.293
N15:N16: 1.379
N16:N17: 1.246
N17:O18: 1.434
C9:C19: 1.401
C19-B20: 1.574
B20-O21: 1.354
B20-O22: 1.371
C19:C5: 1.418
O18:C14: 1.312
C1-H23: 1.088
C1-H24: 1.085
C1-H25: 1.089
N4-H26: 1.009
C6-H27: 1.075
C7-H28: 1.081
N10-H29: 1.014
O21-H30: 0.962
O22-H31: 0.961

angle: value (degrees)
C1-C2-O3: 122.3
C1-C2-N4: 113.3
O3-C2-N4: 124.4
C2-N4-C5: 128.4
N4-C5-C6: 121.8
N4-C5-C19: 118.8
C6-C5-C19: 119.4
C5-C6-C7: 118.5
C6-C7-N8: 123.9
C7-N8-C9: 116.3
N8-C9-N10: 114.3
N8-C9-C19: 126.9
N10-C9-C19: 118.7
C9-N10-S11: 120.5

**C#C[C@@H](C=O)/C=C/OC**

bond: length (Å)
C1#C2: 1.205
C2-C3: 1.460
C3-C4: 1.527
C4=O5: 1.203
C3-C6: 1.511
C6=C7: 1.337
C7-O8: 1.347
O8-C9: 1.416
C1-H10: 1.062
C3-H11: 1.091
C4-H12: 1.104
C6-H13: 1.080
C7-H14: 1.081
C9-H15: 1.084
C9-H16: 1.091
C9-H17: 1.091

angle: value (degrees)
C1-C2-C3: 177.1
C2-C3-C4: 109.1
C2-C3-C6: 114.1
C4-C3-C6: 106.7
C3-C4-O5: 123.4
C3-C6-C7: 123.0
C6-C7-O8: 127.2
C7-O8-C9: 116.0

**C#C[C@@H](C=O)/C=C\OC**

bond: length (Å)
C1#C2: 1.204
C2-C3: 1.458
C3-C4: 1.527
C4=O5: 1.201
C3-C6: 1.508
C6=C7: 1.333
C7-O8: 1.357
O8-C9: 1.420
C1-H10: 1.061
C3-H11: 1.094
C4-H12: 1.104
C6-H13: 1.079
C7-H14: 1.084
C9-H15: 1.084
C9-H16: 1.091
C9-H17: 1.090

angle: value (degrees)
C1-C2-C3: 179.2
C2-C3-C4: 112.7
C2-C3-C6: 112.5
C4-C3-C6: 107.7
C3-C4-O5: 125.5
C3-C6-C7: 122.7
C6-C7-O8: 121.7
C7-O8-C9: 114.0